## Calculated conformers of Cc1cc(/C=N\O)ccc1O[C@@]1(S(N)(=O)=O)CCCC[C@H](NN)S1 (isolated molecules, atoms numbered as in the SMILES, hydrogens last, machine-learned potential, ±0.004 eV)

conformer: shape | relative energy (eV)
- 1: C3-C4-C5-N6 9°; C5-N6-O7-H30 178°; C9-C10-O11-C12 81°; C10-O11-C12-S13 160°; O11-C12-S13-N14 -66° | 0.000
- 2: C3-C4-C5-N6 177°; C5-N6-O7-H30 -179°; C9-C10-O11-C12 88°; C10-O11-C12-S13 166°; O11-C12-S13-N14 -63° | 0.057
- 3: C3-C4-C5-N6 179°; C5-N6-O7-H30 180°; C9-C10-O11-C12 56°; C10-O11-C12-S13 51°; O11-C12-S13-N14 -72° | 0.072
- 4: C3-C4-C5-N6 -1°; C5-N6-O7-H30 180°; C9-C10-O11-C12 78°; C10-O11-C12-S13 80°; O11-C12-S13-N14 179° | 0.095
- 5: C3-C4-C5-N6 15°; C5-N6-O7-H30 177°; C9-C10-O11-C12 91°; C10-O11-C12-S13 156°; O11-C12-S13-N14 175° | 0.102